Computed positions (Å), molecules relaxed and distorted. Atoms in the order of the SMILES, hydrogens last

# C=CCOC/C=C/S(C)(=O)=O

213.3 kJ/mol higher:
atom	x (Å)	y (Å)	z (Å)
C1	-1.796	-1.457	-3.596
C2	-2.063	-0.833	-2.425
C3	-1.902	-1.449	-1.031
O4	-0.968	-0.864	-0.296
C5	0.306	-0.883	-0.560
C6	1.147	-0.133	0.364
C7	0.688	0.329	1.466
S8	1.895	1.075	2.555
C9	1.442	2.874	2.571
O10	3.209	0.964	2.063
O11	1.538	0.636	3.981
H12	-1.490	-2.572	-3.612
H13	-1.917	-0.979	-4.548
H14	-2.287	0.168	-2.425
H15	-2.964	-1.504	-0.624
H16	-1.596	-2.592	-1.182
H17	0.413	-0.549	-1.647
H18	0.567	-1.956	-0.647
H19	2.222	-0.125	0.208
H20	-0.277	0.412	1.776
H21	0.485	2.964	2.858
H22	1.625	3.160	1.473
H23	2.094	3.299	3.158

Relaxed:
atom	x (Å)	y (Å)	z (Å)
C1	-1.807	-1.486	-3.573
C2	-2.047	-0.851	-2.427
C3	-1.945	-1.502	-1.083
O4	-1.068	-0.807	-0.209
C5	0.277	-0.905	-0.605
C6	1.152	-0.206	0.375
C7	0.708	0.377	1.485
S8	1.847	1.105	2.596
C9	1.444	2.823	2.521
O10	3.172	0.941	2.071
O11	1.531	0.645	3.917
H12	-1.510	-2.526	-3.582
H13	-1.913	-0.991	-4.528
H14	-2.341	0.193	-2.430
H15	-2.910	-1.492	-0.580
H16	-1.622	-2.544	-1.193
H17	0.430	-0.470	-1.599
H18	0.581	-1.959	-0.670
H19	2.215	-0.193	0.165
H20	-0.330	0.388	1.782
H21	0.411	2.959	2.826
H22	1.614	3.185	1.511
H23	2.113	3.316	3.224

# COC(=O)C(=O)C[N+](=O)[O-]

Relaxed:
atom	x (Å)	y (Å)	z (Å)
C1	-0.058	-2.151	-1.799
O2	0.706	-1.098	-1.186
C3	0.172	-0.613	-0.084
O4	-0.851	-0.977	0.441
C5	1.019	0.491	0.543
O6	2.203	0.588	0.368
C7	0.262	1.387	1.503
N8	-0.896	2.018	0.806
O9	-0.852	2.034	-0.417
O10	-1.774	2.495	1.497
H11	0.484	-2.412	-2.699
H12	-0.125	-2.999	-1.124
H13	-1.056	-1.792	-2.034
H14	0.907	2.194	1.838
H15	-0.139	0.837	2.349

122.4 kJ/mol higher:
atom	x (Å)	y (Å)	z (Å)
C1	-0.058	-2.151	-1.799
O2	0.706	-1.098	-1.186
C3	0.172	-0.613	-0.084
O4	-0.851	-0.977	0.441
C5	1.161	0.503	0.522
O6	2.203	0.588	0.368
C7	0.262	1.387	1.503
N8	-0.896	2.018	0.806
O9	-0.852	2.034	-0.417
O10	-1.774	2.495	1.497
H11	0.484	-2.412	-2.699
H12	-0.125	-2.999	-1.124
H13	-1.056	-1.792	-2.034
H14	0.907	2.194	1.838
H15	-0.139	0.837	2.349